**Geometry and vibrations (calculated, gas phase, Å, at the energy minimum)**

C=C[C@H](OC(=O)CN)c1ccc(OC)cc1, C12H15NO3

31
C12H15NO3
H -4.8893 2.4300 2.4953
H -3.2122 -0.4432 1.2003
C 2.2634 -1.3608 1.1749
H -4.2855 0.7866 2.7974
C -0.7274 1.8689 1.4007
C -4.2744 1.6276 2.1023
C 2.1960 0.3550 -3.1742
H 0.7264 0.5448 -4.5482
C 0.3205 1.0922 0.9432
H 0.8734 -2.0328 -0.2962
H 2.1861 1.3854 -2.8166
C -1.1633 -0.7677 0.6715
C 0.1141 -0.2405 0.5735
H -1.3416 -1.7906 0.3666
C 2.5434 -2.5851 1.6141
C -2.0093 1.3222 1.5060
N 1.7082 0.3014 -4.5332
H 3.2552 -2.7495 2.4095
O -2.9717 2.1620 1.9697
H 2.7485 -0.4928 1.6054
H 1.3085 1.5256 0.8592
O 0.4105 -1.0928 -2.4276
C -2.2300 -0.0015 1.1404
H 2.0603 -3.4547 1.1885
O 1.9799 -0.4126 -0.9593
H 1.7550 -0.6493 -4.8745
H -0.5808 2.9010 1.6844
C 1.2591 -1.0946 0.1000
H -4.6691 1.3055 1.1373
H 3.2358 0.0316 -3.1353
C 1.4100 -0.4712 -2.1752

Frequencies (harmonic, cm-1): 21, 29, 47, 62, 65, 85, 106, 135, 175, 199, 217, 250, 266, 274, 319, 342, 387, 418, 438, 445, 505, 546, 573, 618, 649, 672, 708, 746, 792, 823, 845, 861, 896, 922, 947, 949, 954, 969, 978, 1006, 1014, 1031, 1082, 1126, 1158, 1183, 1184, 1190, 1195, 1213, 1225, 1240, 1279, 1302, 1318, 1332, 1338, 1381, 1394, 1402, 1455, 1467, 1470, 1480, 1507, 1518, 1555, 1632, 1665, 1681, 1696, 1796, 3022, 3060, 3091, 3094, 3106, 3147, 3159, 3168, 3180, 3181, 3206, 3222, 3242, 3512, 3588
Zero-point energy: 6.926 eV
Entropy at 298.15 K (vibrations below 60 cm^-1 counted as 60): 546.9 J/(mol K)
Rotational constants (GHz): 0.748, 0.292, 0.239

C=C[C@H](OC(=O)CNC(C)=O)C(=C)C, C10H15NO3

29
C10H15NO3
H -1.4451 1.3526 -0.4414
O 0.8666 0.2200 -0.2347
H -5.7260 -0.0488 -1.7770
C -3.6213 0.2097 -1.7604
H 1.7934 -1.5381 0.3203
H -4.8451 -1.1820 -2.7971
C 1.9375 -0.4663 0.4527
H 1.9147 1.4243 3.3837
C 1.6959 -1.1249 2.8087
C 3.2344 -0.0435 -0.1660
O -3.5703 1.3086 -2.2874
N -2.5632 -0.3038 -1.0865
H 2.5167 1.3001 -1.6194
H -0.9642 0.7039 -1.9916
H 1.2575 1.9061 1.8131
H -4.8635 -1.4217 -1.0439
H 1.6630 -0.9246 3.8708
C 1.8717 -0.1419 1.9254
H 4.3516 1.0659 -1.5502
H 4.1049 -0.5101 0.2801
H 1.5706 -2.1493 2.4863
C -1.3288 0.4236 -1.0024
C 2.0162 1.2995 2.3083
H 2.9860 1.6894 1.9984
C 3.3721 0.8224 -1.1663
C -0.2971 -0.4323 -0.3156
C -4.8405 -0.6741 -1.8339
O -0.5005 -1.5463 0.0958
H -2.5874 -1.2184 -0.6696

Frequencies (harmonic, cm-1): 21, 30, 42, 55, 67, 72, 82, 92, 163, 166, 172, 195, 256, 279, 308, 336, 389, 458, 466, 477, 542, 587, 607, 622, 642, 680, 716, 741, 854, 932, 937, 951, 955, 994, 998, 1012, 1018, 1025, 1041, 1046, 1062, 1076, 1129, 1184, 1239, 1246, 1279, 1305, 1320, 1324, 1363, 1397, 1416, 1422, 1452, 1460, 1479, 1485, 1493, 1500, 1503, 1554, 1695, 1708, 1742, 1795, 3040, 3054, 3058, 3087, 3087, 3103, 3135, 3135, 3146, 3158, 3162, 3170, 3237, 3257, 3636
Zero-point energy: 6.516 eV
Entropy at 298.15 K (vibrations below 60 cm^-1 counted as 60): 549.9 J/(mol K)
Rotational constants (GHz): 1.332, 0.295, 0.272

C=C[C@H](OC(=O)CO)SC, C6H10O3S

20
C6H10O3S
C 1.1475 0.0106 -0.0947
C 0.5784 -1.0890 2.3767
H -1.7122 -1.3765 -3.3237
H -0.4551 -0.8161 2.1791
S 1.4254 -1.5097 0.8427
H 1.7270 -0.1280 -1.0065
H -2.6129 -0.8441 -0.9099
H 1.2155 3.0881 1.5313
C -2.1210 -0.3617 -1.7590
C 1.5921 1.2279 0.6435
H 0.5980 -1.9882 2.9875
H -2.3940 0.6951 -1.7443
O -2.5022 -0.9516 -2.9687
H 2.6427 1.2223 0.9052
O 0.0907 -1.0791 -2.3040
C -0.6329 -0.4793 -1.5520
C 0.8088 2.2450 0.9931
H 1.0831 -0.2826 2.9009
H -0.2415 2.2605 0.7438
O -0.2373 0.1564 -0.4411

Frequencies (harmonic, cm-1): 46, 59, 81, 91, 94, 136, 160, 222, 232, 293, 339, 372, 402, 456, 560, 588, 640, 724, 732, 806, 932, 944, 950, 981, 993, 1016, 1030, 1044, 1126, 1134, 1251, 1263, 1273, 1317, 1322, 1356, 1362, 1451, 1473, 1477, 1490, 1503, 1692, 1800, 3032, 3054, 3076, 3094, 3148, 3154, 3162, 3180, 3258, 3757
Zero-point energy: 4.285 eV
Entropy at 298.15 K (vibrations below 60 cm^-1 counted as 60): 458.9 J/(mol K)
Rotational constants (GHz): 1.759, 0.679, 0.590